Calculated geometry of C(=N\[C@]12CCCN[C@H]1NCC2)/c1cccnc1, C13H18N4 (isolated molecules, Å, at the energy minimum)

Rotational constants (GHz): 1.038, 0.250, 0.234

35
C(=N\[C@]12CCCN[C@H]1NCC2)/c1cccnc1
C 1.306 -0.434 1.633
H -0.408 -1.212 -6.311
C 1.029 2.033 1.188
C -0.923 0.739 1.514
H 1.674 -0.303 -5.316
H -1.551 1.315 0.827
H -0.597 0.902 3.512
C 0.543 -1.747 1.745
C 0.487 0.633 0.898
H 1.164 2.201 3.360
C -1.453 -0.890 -3.262
C 0.819 -0.155 -3.347
N 0.588 0.366 -0.529
C 0.802 -0.457 -4.697
C -0.368 -0.968 -5.257
C 0.444 2.390 2.563
H 2.117 2.062 1.161
N -1.485 -1.187 -4.564
H 1.544 -0.070 2.637
C -0.418 -0.092 -1.162
C -0.339 -0.375 -2.602
C -0.778 -1.518 2.459
H 1.134 -2.483 2.292
H 2.249 -0.562 1.101
H 1.696 0.243 -2.857
H -0.574 -1.214 3.497
H -2.468 -0.396 2.150
H -2.367 -1.071 -2.708
H -1.356 -2.439 2.506
H 0.347 -2.152 0.751
H 0.657 2.713 0.421
H 0.173 3.443 2.614
H -1.369 -0.315 -0.676
N -0.753 1.538 2.742
N -1.565 -0.537 1.717